Calculated conformers (isolated molecules, atoms numbered as in the SMILES, hydrogens last, ±0.4 kJ/mol)

CC(=O)Oc1cnccc1N

| conformer | shape | ΔE (kJ/mol) |
| --- | --- | --- |
| 1 | C1-C2-O4-C5 -175°; C2-O4-C5-C6 124°; C9-C10-N11-H18 -139°; hydrogen bond N11-H···O3 2.08 Å | 0.00 |
| 2 | C1-C2-O4-C5 179°; C2-O4-C5-C6 70°; C9-C10-N11-H18 159° | 3.57 |
| 3 | C1-C2-O4-C5 -177°; C2-O4-C5-C6 77°; C9-C10-N11-H18 -163° | 4.74 |
| 4 | C1-C2-O4-C5 5°; C2-O4-C5-C6 -96°; C9-C10-N11-H18 -157° | 11.91 |

COC(=O)[C@H]1C[C@](/C=C\c2ncsn2)(B(O)O)[C@H]2CCCC[C@@H]21

| conformer | shape | ΔE (kJ/mol) |
| --- | --- | --- |
| 1 | C1-O2-C3-O4 1°; O2-C3-C5-C6 105°; C6-C7-C8-C9 -74°; C8-C9-C10-N11 -178°; C6-C7-B15-O16 -37°; C7 on C18 equatorial; C5 on C23 equatorial | 0.00 |
| 2 | C1-O2-C3-O4 0°; O2-C3-C5-C6 -55°; C6-C7-C8-C9 -74°; C8-C9-C10-N11 -3°; C6-C7-B15-O16 -38°; C7 on C18 equatorial; C5 on C23 equatorial | 1.70 |
| 3 | C1-O2-C3-O4 -1°; O2-C3-C5-C6 141°; C6-C7-C8-C9 -158°; C8-C9-C10-N11 174°; C6-C7-B15-O16 80°; C7 on C18 equatorial; C5 on C23 equatorial | 5.32 |
| 4 | C1-O2-C3-O4 0°; O2-C3-C5-C6 153°; C6-C7-C8-C9 -161°; C8-C9-C10-N11 176°; C6-C7-B15-O16 -91°; C7 on C18 equatorial; C5 on C23 equatorial | 6.88 |
| 5 | C1-O2-C3-O4 -1°; O2-C3-C5-C6 148°; C6-C7-C8-C9 -159°; C8-C9-C10-N11 172°; C6-C7-B15-O16 -92°; C7 on C18 equatorial; C5 on C23 equatorial | 6.99 |

OCC[C@]1(SCN[C@H]2CCOC[C@@H]2C(F)F)CS1

| conformer | shape | ΔE (kJ/mol) |
| --- | --- | --- |
| 1 | H19-O1-C2-C3 -67°; O1-C2-C3-C4 -73°; C2-C3-C4-S5 168°; C3-C4-S5-C6 165°; C4-S5-C6-N7 74°; N7 on C8 axial; C14 on C13 axial | 0.00 |
| 2 | H19-O1-C2-C3 83°; O1-C2-C3-C4 -62°; C2-C3-C4-S5 -153°; C3-C4-S5-C6 87°; C4-S5-C6-N7 -64°; N7 on C8 axial; C14 on C13 axial | 1.67 |
| 3 | H19-O1-C2-C3 47°; O1-C2-C3-C4 -81°; C2-C3-C4-S5 -66°; C3-C4-S5-C6 -53°; C4-S5-C6-N7 -61°; N7 on C8 equatorial; C14 on C13 equatorial | 8.75 |
| 4 | H19-O1-C2-C3 -66°; O1-C2-C3-C4 74°; C2-C3-C4-S5 -60°; C3-C4-S5-C6 -53°; C4-S5-C6-N7 -66° | 10.48 |
| 5 | H19-O1-C2-C3 64°; O1-C2-C3-C4 -176°; C2-C3-C4-S5 -171°; C3-C4-S5-C6 80°; C4-S5-C6-N7 -167°; N7 on C8 equatorial; C14 on C13 equatorial | 17.70 |

C[C@H](CCF)OC(=O)CC(C)(C)C

| conformer | shape | ΔE (kJ/mol) |
| --- | --- | --- |
| 1 | C1-C2-C3-C4 176°; C2-C3-C4-F5 -64°; C1-C2-O6-C7 -82°; C2-O6-C7-O8 -2°; O6-C7-C9-C10 -104° | 0.00 |
| 2 | C1-C2-C3-C4 178°; C2-C3-C4-F5 -63°; C1-C2-O6-C7 -79°; C2-O6-C7-O8 -1°; O6-C7-C9-C10 -96° | 0.15 |
| 3 | C1-C2-C3-C4 79°; C2-C3-C4-F5 -67°; C1-C2-O6-C7 -156°; C2-O6-C7-O8 -2°; O6-C7-C9-C10 -100° | 3.69 |
| 4 | C1-C2-C3-C4 178°; C2-C3-C4-F5 -179°; C1-C2-O6-C7 -139°; C2-O6-C7-O8 -3°; O6-C7-C9-C10 -96° | 3.79 |
| 5 | C1-C2-C3-C4 -57°; C2-C3-C4-F5 75°; C1-C2-O6-C7 -153°; C2-O6-C7-O8 -3°; O6-C7-C9-C10 -100° | 4.28 |

Fc1cccc(Oc2cnc3ncccc3n2)c1

| conformer | shape | ΔE (kJ/mol) |
| --- | --- | --- |
| 1 | C5-C6-O7-C8 112°; C6-O7-C8-C9 177° | 0.00 |
| 2 | C5-C6-O7-C8 93°; C6-O7-C8-C9 -180° | 0.02 |
| 3 | C5-C6-O7-C8 0°; C6-O7-C8-C9 -180° | 7.33 |
| 4 | C5-C6-O7-C8 -49°; C6-O7-C8-C9 -36° | 10.72 |

c1nocc1OCN1CNC[C@H]2CCC[C@H]21

| conformer | shape | ΔE (kJ/mol) |
| --- | --- | --- |
| 1 | C4-C5-O6-C7 -1°; C5-O6-C7-N8 179°; O6-C7-N8-C9 66°; C7 on N8 axial; C13 on C12 equatorial; C15 on C16 axial | 0.00 |
| 2 | C4-C5-O6-C7 16°; C5-O6-C7-N8 -70°; O6-C7-N8-C9 -68°; C7 on N8 equatorial; C13 on C12 axial; C15 on C16 equatorial | 2.82 |
| 3 | C4-C5-O6-C7 -179°; C5-O6-C7-N8 180°; O6-C7-N8-C9 68°; C7 on N8 equatorial; C13 on C12 axial; C15 on C16 equatorial | 4.16 |
| 4 | C4-C5-O6-C7 -179°; C5-O6-C7-N8 179°; O6-C7-N8-C9 66°; C7 on N8 axial; C13 on C12 equatorial; C15 on C16 axial | 7.33 |
| 5 | C4-C5-O6-C7 14°; C5-O6-C7-N8 -66°; O6-C7-N8-C9 170°; C7 on N8 equatorial; C13 on C12 equatorial; C15 on C16 axial | 8.86 |